# Molecules in contact (computed, gas phase, best geometry found, against the relaxed molecules far apart, ±0.4 kJ/mol)

| pair | binding energy (kJ/mol) | closest contact |
| --- | --- | --- |
| COCCS with CC=O | 18.9 | H···O 2.53 Å |